Computed vibrations (isolated molecules, harmonic)

**CP(C)[C@@H]1C=C1C(F)F, C6H9F2P**

Harmonic vibrations (cm^-1): 40, 40, 66, 153, 169, 198, 199, 216, 260, 338, 378, 449, 543, 611, 687, 718, 726, 740, 764, 828, 884, 928, 957, 968, 1050, 1054, 1095, 1127, 1214, 1296, 1314, 1330, 1376, 1394, 1467, 1468, 1477, 1482, 1839, 3023, 3025, 3036, 3111, 3112, 3114, 3126, 3129, 3295
Zero-point energy: 3.708 eV
Entropy at 298.15 K (vibrations below 60 cm^-1 counted as 60): 433.6 J/(mol K)
Rotational constants (GHz): 2.450, 0.788, 0.684

**OCc1c[nH]c2cc(Cc3ccccc3)ccc12, C16H15NO**

Harmonic vibrations (cm^-1): 13, 18, 38, 66, 94, 148, 191, 219, 225, 250, 290, 306, 339, 378, 410, 431, 444, 460, 475, 525, 570, 598, 625, 632, 672, 701, 712, 751, 772, 782, 804, 810, 838, 845, 859, 868, 914, 942, 970, 972, 975, 988, 1004, 1019, 1049, 1050, 1096, 1100, 1107, 1162, 1172, 1178, 1196, 1199, 1207, 1226, 1267, 1276, 1305, 1322, 1342, 1345, 1368, 1378, 1382, 1430, 1441, 1479, 1488, 1494, 1516, 1532, 1543, 1598, 1624, 1633, 1653, 1676, 3018, 3031, 3073, 3087, 3169, 3171, 3171, 3173, 3184, 3194, 3197, 3206, 3250, 3694, 3835
Zero-point energy: 7.391 eV
Entropy at 298.15 K (vibrations below 60 cm^-1 counted as 60): 517.5 J/(mol K)
Rotational constants (GHz): 1.039, 0.188, 0.178

**C#CC[C@@H](C(=O)OC)c1ccccc1, C12H12O2**

Harmonic vibrations (cm^-1): 33, 34, 61, 78, 99, 151, 167, 190, 220, 261, 291, 334, 352, 381, 410, 500, 548, 596, 624, 644, 658, 687, 712, 747, 787, 857, 862, 883, 932, 969, 992, 1000, 1009, 1018, 1027, 1052, 1093, 1106, 1174, 1185, 1201, 1203, 1214, 1223, 1259, 1274, 1332, 1352, 1378, 1394, 1471, 1479, 1490, 1496, 1508, 1532, 1633, 1652, 1791, 2177, 3060, 3067, 3094, 3112, 3150, 3175, 3181, 3182, 3190, 3199, 3209, 3464
Zero-point energy: 5.695 eV
Entropy at 298.15 K (vibrations below 60 cm^-1 counted as 60): 488.4 J/(mol K)
Rotational constants (GHz): 1.029, 0.468, 0.388

**CCc1nccc(NS(=O)(=O)c2ccc(N(C)C)cc2NC)n1, C15H21N5O2S**

Harmonic vibrations (cm^-1): 10, 18, 28, 35, 59, 71, 103, 116, 132, 142, 152, 155, 186, 195, 208, 212, 234, 254, 262, 274, 286, 295, 305, 322, 364, 395, 429, 434, 460, 467, 470, 540, 553, 554, 571, 580, 600, 639, 659, 672, 685, 713, 725, 758, 790, 797, 800, 819, 827, 853, 874, 911, 964, 974, 1004, 1006, 1009, 1024, 1067, 1080, 1090, 1095, 1116, 1141, 1143, 1151, 1154, 1171, 1190, 1192, 1216, 1223, 1273, 1276, 1290, 1298, 1331, 1334, 1351, 1358, 1370, 1399, 1404, 1412, 1449, 1460, 1465, 1478, 1489, 1491, 1494, 1497, 1500, 1503, 1506, 1509, 1518, 1524, 1532, 1545, 1571, 1617, 1621, 1628, 1656, 2998, 3004, 3005, 3040, 3070, 3077, 3083, 3088, 3112, 3123, 3135, 3140, 3142, 3151, 3178, 3208, 3238, 3244, 3247, 3544, 3567
Zero-point energy: 9.829 eV
Entropy at 298.15 K (vibrations below 60 cm^-1 counted as 60): 660.0 J/(mol K)
Rotational constants (GHz): 0.267, 0.198, 0.160

**NC(=O)[C@@H]1CN[C@@H](C(=O)c2cccnn2)N[C@@H]1CCO, C12H17N5O3**

Harmonic vibrations (cm^-1): 28, 39, 55, 73, 79, 89, 113, 147, 155, 161, 174, 220, 284, 315, 321, 343, 368, 373, 381, 435, 441, 466, 501, 512, 530, 552, 569, 603, 636, 658, 678, 708, 740, 763, 787, 804, 810, 829, 841, 878, 914, 933, 965, 965, 982, 989, 1010, 1027, 1032, 1048, 1061, 1067, 1101, 1107, 1132, 1144, 1156, 1159, 1175, 1176, 1206, 1224, 1250, 1263, 1288, 1292, 1308, 1332, 1352, 1359, 1377, 1395, 1408, 1412, 1422, 1427, 1432, 1470, 1473, 1479, 1510, 1511, 1514, 1601, 1615, 1622, 1752, 1753, 2952, 3033, 3040, 3058, 3065, 3084, 3087, 3091, 3106, 3198, 3212, 3225, 3477, 3511, 3534, 3677, 3772
Zero-point energy: 8.293 eV
Entropy at 298.15 K (vibrations below 60 cm^-1 counted as 60): 571.6 J/(mol K)
Rotational constants (GHz): 0.610, 0.216, 0.172

**NC(=O)[C@@H]1CN[C@H](C(=O)c2cccnn2)N[C@@H]1CCO, C12H17N5O3**

Harmonic vibrations (cm^-1): 22, 42, 45, 51, 70, 89, 117, 134, 151, 177, 201, 222, 254, 264, 286, 295, 322, 351, 371, 405, 417, 425, 436, 468, 495, 524, 551, 629, 640, 667, 681, 716, 730, 766, 779, 797, 832, 852, 860, 881, 901, 928, 953, 980, 991, 1008, 1025, 1035, 1040, 1062, 1068, 1085, 1099, 1108, 1130, 1139, 1154, 1163, 1176, 1183, 1212, 1229, 1250, 1265, 1286, 1297, 1318, 1334, 1347, 1352, 1369, 1384, 1395, 1415, 1423, 1424, 1453, 1472, 1472, 1492, 1496, 1516, 1529, 1602, 1621, 1623, 1741, 1755, 2903, 2976, 3009, 3033, 3043, 3058, 3077, 3100, 3105, 3197, 3212, 3226, 3499, 3506, 3518, 3695, 3858
Zero-point energy: 8.265 eV
Entropy at 298.15 K (vibrations below 60 cm^-1 counted as 60): 580.6 J/(mol K)
Rotational constants (GHz): 0.483, 0.246, 0.210